Isomers of C17H28N4O3, calculated (gas phase, 298.15 K, machine-learned potential, ±1 kcal/mol):

isomer: relative enthalpy (kcal/mol)
- COCN(CC=O)c1nnc(OC2CC[C@H]3CCCC[C@@H]3CC2)[nH]1: 0.0
- CNc1[nH]ncc1OC[C@]12CCCC[C@H]1[C@H]1OCCCN[C@@H]1CO2: 15.7
- CC(C)[C@H]1CC[C@@H](N(C)CC(=O)c2nnon2)C[C@H]2COCC[C@@H]21: 54.9